Computed isomers of C7H12F3NO (gas phase, 298.15 K, machine-learned potential, ±0.2 kcal/mol):

isomer: ΔH relative to the lowest isomer listed (kcal/mol)
- CO[C@H]1CC[C@H](C(F)(F)F)CN1: 0.0
- CO[C@H]1CC[C@@H](C(F)(F)F)CN1: 0.0